Vibrations (calculated, isolated molecules, harmonic)

**CO[C@@H](CS)N=O, C3H7NO2S**

Frequencies (harmonic, cm-1): 62, 100, 106, 173, 213, 256, 280, 283, 460, 503, 579, 737, 802, 931, 958, 1056, 1080, 1182, 1184, 1202, 1243, 1287, 1322, 1378, 1465, 1485, 1503, 1517, 1590, 2717, 3018, 3023, 3076, 3089, 3140, 3158
Zero-point energy: 66.0 kcal/mol
Entropy at 298.15 K (vibrations below 60 cm^-1 counted as 60): 386.5 J/(mol K)
Rotational constants (GHz): 2.831, 1.506, 1.043

**C=C[C@@H]1C[C@@H]1CC#N, C7H9N**

Frequencies (harmonic, cm-1): 49, 82, 136, 227, 266, 350, 364, 411, 530, 552, 680, 783, 831, 857, 900, 941, 946, 998, 1002, 1026, 1071, 1108, 1115, 1143, 1160, 1229, 1269, 1322, 1330, 1400, 1431, 1463, 1471, 1504, 1690, 2296, 3065, 3111, 3147, 3148, 3154, 3161, 3178, 3238, 3242
Zero-point energy: 89.2 kcal/mol
Entropy at 298.15 K (vibrations below 60 cm^-1 counted as 60): 374.1 J/(mol K)
Rotational constants (GHz): 3.116, 1.513, 1.202

**COc1cc(S(N)(=O)=O)c(Br)s1, C5H6BrNO3S2**

Frequencies (harmonic, cm-1): 44, 72, 108, 111, 133, 145, 214, 241, 255, 285, 307, 320, 341, 423, 437, 468, 504, 550, 570, 619, 632, 650, 772, 810, 867, 902, 1018, 1043, 1094, 1156, 1183, 1208, 1223, 1254, 1362, 1430, 1468, 1502, 1512, 1517, 1586, 1592, 3035, 3110, 3176, 3253, 3526, 3647
Zero-point energy: 73.9 kcal/mol
Entropy at 298.15 K (vibrations below 60 cm^-1 counted as 60): 475.0 J/(mol K)
Rotational constants (GHz): 0.687, 0.453, 0.289